Electron affinities of radicals (computed, isolated molecules, 298.15 K, ±2 kJ/mol):

radical: anion; electron affinity (kJ/mol)
CC(C)C1=Cc2cccc(F)c2[N]1: CC(C)c1cc2cccc(F)c2[n-]1; 254.8
[CH2]S(=O)(=O)c1ccc(CN)cn1: [CH2-]S(=O)(=O)c1ccc(CN)cn1; 230.5
CS(=O)(=O)c1ccc(C[NH])cn1: CS(=O)(=O)c1ccc(C[NH-])cn1; 161.4